# Computed conformers of C=Cc1cocc1-c1ccccc1 (isolated molecules, atoms numbered as in the SMILES, hydrogens last, ±0.1 kcal/mol)

| conformer | shape | relative energy (kcal/mol) |
| --- | --- | --- |
| 1 | C1-C2-C3-C4 -34°; C6-C7-C8-C9 -40° | 0.00 |
| 2 | C1-C2-C3-C4 -163°; C6-C7-C8-C9 -123° | 0.21 |
| 3 | C1-C2-C3-C4 180°; C6-C7-C8-C9 90° | 0.68 |